Vibrations (calculated, gas phase, harmonic):

CO/C(CCc1ccccc1)=N/C[Si](C)(C)C, C14H23NOSi:

Frequencies (harmonic, cm-1): 15, 26, 37, 45, 54, 71, 105, 124, 142, 154, 164, 168, 177, 191, 206, 213, 218, 235, 272, 320, 356, 367, 402, 412, 471, 500, 562, 598, 612, 629, 669, 677, 684, 694, 707, 711, 712, 763, 773, 780, 788, 823, 859, 864, 880, 884, 919, 945, 956, 986, 1004, 1016, 1020, 1050, 1067, 1091, 1107, 1169, 1178, 1184, 1198, 1217, 1220, 1230, 1239, 1243, 1285, 1286, 1293, 1312, 1330, 1350, 1366, 1382, 1457, 1459, 1461, 1464, 1470, 1472, 1476, 1478, 1488, 1488, 1497, 1506, 1509, 1533, 1632, 1654, 1733, 3005, 3024, 3026, 3028, 3048, 3052, 3054, 3066, 3103, 3105, 3108, 3108, 3109, 3110, 3116, 3122, 3127, 3160, 3163, 3170, 3184, 3194, 3206
Zero-point energy: 896.7 kJ/mol
Entropy at 298.15 K (vibrations below 60 cm^-1 counted as 60): 616.9 J/(mol K)
Rotational constants (GHz): 0.525, 0.294, 0.238

CO/C(CCl)=N/CB(O)O, C4H9BClNO3:

Frequencies (harmonic, cm-1): 27, 50, 61, 103, 118, 204, 220, 258, 266, 287, 388, 436, 459, 501, 590, 592, 686, 728, 796, 814, 855, 886, 939, 1026, 1059, 1090, 1098, 1182, 1186, 1222, 1227, 1266, 1292, 1363, 1409, 1446, 1469, 1478, 1492, 1493, 1511, 1731, 3007, 3054, 3055, 3116, 3133, 3174, 3186, 3738, 3860
Zero-point energy: 386.6 kJ/mol
Entropy at 298.15 K (vibrations below 60 cm^-1 counted as 60): 448.6 J/(mol K)
Rotational constants (GHz): 1.384, 0.650, 0.477